# Isomers, calculated (gas phase, 298.15 K)

## C7H9NO4S (±0.6 kcal/mol)

isomer: ΔH relative to the lowest isomer listed (kcal/mol)
COC(=O)[C@@H]1C(=O)NC(=O)[C@H]1SC: 0.0
COC(=O)c1ccc(S(C)(=O)=O)[nH]1: 27.5
CS(=O)(=O)C(=O)/C=C/[C@@H](O)CC#N: 57.4

## C12H19NO2S2 (±0.3 kcal/mol)

O=C(N[C@@H]1CC[C@@H]2OCS[C@@H]21)[C@H]1CCCCS1: 0.0
O=C(N[C@@H]1CC[C@@H]2OCS[C@@H]21)[C@@H]1CCCCS1: 2.5
O=C(N[C@@H]1CC[C@@H]2OCS[C@H]21)[C@H]1CCCCS1: 11.7
O=C(N[C@@H]1CC[C@@H]2OCS[C@H]21)[C@@H]1CCCCS1: 13.6

## C9H13F3N2O5S (±0.9 kcal/mol)

NS(=O)(=O)[C@@]12CCC[C@@H]1O[C@H](/C(=N/O)OC(F)(F)F)C2: 0.0
O=[N+]([O-])C[C@@H]1CCC[C@](OC(F)(F)F)([N+](=O)[O-])CCS1: 84.7